Conformers, computed (gas phase, atoms numbered as in the SMILES, hydrogens last, machine-learned potential, ±0.1 kcal/mol)

CS(=O)(=O)/C=N\Cc1ccc(C#N)cc1

conformer: shape | ΔE (kcal/mol)
1: C1-S2-C5-N6 175°; C5-N6-C7-C8 -114°; N6-C7-C8-C9 -72° | 0.00
2: C1-S2-C5-N6 -94°; C5-N6-C7-C8 77°; N6-C7-C8-C9 -132° | 0.30
3: C1-S2-C5-N6 -78°; C5-N6-C7-C8 -114°; N6-C7-C8-C9 -75° | 0.32

CS(=O)(=O)/C=N/Cc1ccncc1

1: C1-S2-C5-N6 5°; C5-N6-C7-C8 -117°; N6-C7-C8-C9 -147° | 0.00
2: C1-S2-C5-N6 -4°; C5-N6-C7-C8 -124°; N6-C7-C8-C9 -52° | 0.07
3: C1-S2-C5-N6 -3°; C5-N6-C7-C8 -120°; N6-C7-C8-C9 -73° | 0.16

CS(=O)(=O)C/N=C\[C@H]1CO1

1: C1-S2-C5-N6 -57°; S2-C5-N6-C7 -85°; N6-C7-C8-C9 142° | 0.00
2: C1-S2-C5-N6 55°; S2-C5-N6-C7 93°; N6-C7-C8-C9 123° | 1.03
3: C1-S2-C5-N6 -59°; S2-C5-N6-C7 -89°; N6-C7-C8-C9 -113° | 2.26

CS(=O)(=O)C/N=C\C=O

1: C1-S2-C5-N6 -59°; S2-C5-N6-C7 -84°; N6-C7-C8-O9 -177° | 0.00
2: C1-S2-C5-N6 -61°; S2-C5-N6-C7 -81°; N6-C7-C8-O9 -47° | 1.06
3: C1-S2-C5-N6 -179°; S2-C5-N6-C7 83°; N6-C7-C8-O9 178° | 3.33